Relaxed molecules, computed positions (Å). Atoms in the order of the SMILES, hydrogens last

Cc1ccc(Cc2cccc([N+](=O)[O-])c2)cc1

atom x y z
C1 -3.831 -2.548 -1.709
C2 -2.925 -1.505 -1.118
C3 -2.069 -1.816 -0.060
C4 -1.256 -0.847 0.510
C5 -1.274 0.467 0.041
C6 -0.378 1.512 0.660
C7 1.089 1.186 0.510
C8 1.634 0.946 -0.755
C9 2.982 0.654 -0.911
C10 3.820 0.588 0.197
C11 3.265 0.820 1.442
N12 4.130 0.744 2.628
O13 3.612 0.915 3.722
O14 5.318 0.516 2.448
C15 1.921 1.118 1.620
C16 -2.121 0.778 -1.017
C17 -2.936 -0.195 -1.589
H18 -4.036 -2.341 -2.758
H19 -4.786 -2.574 -1.183
H20 -3.387 -3.539 -1.637
H21 -2.038 -2.829 0.318
H22 -0.594 -1.114 1.325
H23 -0.581 2.477 0.192
H24 -0.608 1.620 1.720
H25 0.987 0.978 -1.622
H26 3.386 0.474 -1.896
H27 4.871 0.360 0.111
H28 1.544 1.293 2.617
H29 -2.149 1.792 -1.397
H30 -3.589 0.070 -2.411

Angles: C1–C2–C3 121°, C1–C2–C17 121°, C3–C2–C17 118°, C2–C3–C4 121°, C3–C4–C5 121°, C4–C5–C6 120°, C4–C5–C16 118°, C6–C5–C16 121°, C5–C6–C7 113°, C6–C7–C8 120°, C6–C7–C15 121°, C8–C7–C15 119°, C7–C8–C9 121°, C8–C9–C10 120°, C9–C10–C11 118°, C10–C11–N12 119°, C10–C11–C15 123°, N12–C11–C15 119°, C11–N12–O13 118°, C11–N12–O14 118°, O13–N12–O14 125°, C7–C15–C11 119°, C5–C16–C17 121°, C2–C17–C16 121°

C=C[C@H](Br)OC/C=C/[C@@H]1CO1

atom x y z
C1 -2.007 1.680 1.711
C2 -0.743 1.594 2.119
C3 0.043 0.347 1.979
Br4 0.361 -0.395 3.818
O5 1.241 0.619 1.364
C6 1.935 -0.531 0.901
C7 1.364 -1.086 -0.369
C8 0.427 -0.490 -1.105
C9 -0.108 -1.075 -2.344
C10 -0.711 -0.234 -3.379
O11 -1.534 -0.996 -2.500
H12 -2.514 0.833 1.269
H13 -2.566 2.598 1.816
H14 -0.221 2.433 2.560
H15 -0.513 -0.454 1.495
H16 1.942 -1.295 1.684
H17 2.964 -0.210 0.747
H18 1.767 -2.044 -0.683
H19 0.011 0.463 -0.800
H20 0.313 -2.027 -2.645
H21 -0.702 -0.572 -4.408
H22 -0.749 0.838 -3.228

Angles: C1–C2–C3 122°, C2–C3–Br4 108°, C2–C3–O5 110°, Br4–C3–O5 110°, C3–O5–C6 114°, O5–C6–C7 113°, C6–C7–C8 125°, C7–C8–C9 123°, C8–C9–C10 121°, C8–C9–O11 116°, C10–C9–O11 59°, C9–C10–O11 60°, C9–O11–C10 62°

C3 [C@H]: H15, Br4, O5 anticlockwise seen from C2
C7=C8 E: C6 and C9 on opposite sides

C=C[C@H](SC)S/C=C/F

atom x y z
C1 0.910 -2.257 -1.072
C2 0.845 -1.675 0.125
C3 0.663 -0.207 0.309
S4 1.956 0.420 1.399
C5 1.676 2.191 1.220
S6 -0.966 0.139 1.073
C7 -2.011 -0.329 -0.254
C8 -2.838 0.563 -0.786
F9 -3.721 0.213 -1.731
H10 1.023 -3.326 -1.167
H11 0.858 -1.675 -1.982
H12 0.889 -2.264 1.033
H13 0.708 0.315 -0.647
H14 2.435 2.684 1.820
H15 0.690 2.469 1.583
H16 1.791 2.491 0.180
H17 -2.013 -1.358 -0.590
H18 -2.896 1.606 -0.514

Angles: C1–C2–C3 123°, C2–C3–S4 109°, C2–C3–S6 110°, S4–C3–S6 109°, C3–S4–C5 100°, C3–S6–C7 99°, S6–C7–C8 120°, C7–C8–F9 121°

C3 [C@H]: H13, S4, S6 anticlockwise seen from C2
C7=C8 E: S6 and F9 on opposite sides

CC#CCP(C)(C)=O

atom x y z
C1 2.867 1.402 -0.992
C2 1.425 1.208 -0.863
C3 0.231 1.063 -0.768
C4 -1.199 0.837 -0.611
P5 -1.611 -0.605 0.429
C6 -0.746 -1.982 -0.340
C7 -0.750 -0.307 1.979
O8 -3.067 -0.794 0.564
H9 3.152 2.399 -0.661
H10 3.411 0.676 -0.392
H11 3.179 1.286 -2.029
H12 -1.690 1.697 -0.152
H13 -1.683 0.668 -1.575
H14 -0.876 -2.866 0.282
H15 -1.192 -2.173 -1.315
H16 0.314 -1.765 -0.459
H17 -0.885 -1.173 2.626
H18 -1.193 0.562 2.462
H19 0.312 -0.131 1.814

Angles: C1–C2–C3 179°, C2–C3–C4 177°, C3–C4–P5 114°, C4–P5–C6 105°, C4–P5–C7 105°, C4–P5–O8 112°, C6–P5–C7 105°, C6–P5–O8 115°, C7–P5–O8 115°

C=C(C)CC=C=Cc1ccc(C#N)cc1

atom x y z
C1 -1.301 4.344 -0.832
C2 -1.136 3.159 -0.242
C3 -1.956 1.957 -0.602
C4 -0.097 2.954 0.831
C5 1.071 2.137 0.329
C6 1.377 0.942 0.761
C7 1.669 -0.261 1.200
C8 1.156 -1.509 0.615
C9 1.412 -2.723 1.256
C10 0.942 -3.918 0.732
C11 0.205 -3.911 -0.453
C12 -0.285 -5.141 -1.000
N13 -0.681 -6.137 -1.441
C14 -0.052 -2.702 -1.108
C15 0.423 -1.517 -0.576
H16 -2.039 4.485 -1.610
H17 -0.707 5.201 -0.548
H18 -2.523 1.611 0.264
H19 -1.317 1.129 -0.912
H20 -2.653 2.178 -1.408
H21 -0.542 2.447 1.688
H22 0.273 3.923 1.168
H23 1.682 2.585 -0.449
H24 2.333 -0.360 2.052
H25 1.986 -2.730 2.173
H26 1.141 -4.854 1.232
H27 -0.616 -2.705 -2.028
H28 0.237 -0.583 -1.089

Angles: C1–C2–C3 123°, C1–C2–C4 121°, C3–C2–C4 116°, C2–C4–C5 112°, C4–C5–C6 124°, C5–C6–C7 179°, C6–C7–C8 125°, C7–C8–C9 119°, C7–C8–C15 122°, C9–C8–C15 119°, C8–C9–C10 121°, C9–C10–C11 120°, C10–C11–C12 120°, C10–C11–C14 120°, C12–C11–C14 120°, C11–C12–N13 180°, C11–C14–C15 120°, C8–C15–C14 121°

C#CCOC(=N)CC(=O)OC

atom x y z
C1 -1.369 1.273 -4.804
C2 -1.408 0.631 -3.786
C3 -1.488 -0.174 -2.574
O4 -0.545 0.345 -1.633
C5 -0.515 -0.317 -0.453
N6 -1.266 -1.307 -0.230
C7 0.520 0.343 0.419
C8 0.719 -0.239 1.793
O9 0.141 -1.181 2.274
O10 1.661 0.453 2.442
C11 1.938 -0.016 3.769
H12 -1.335 1.841 -5.699
H13 -2.489 -0.140 -2.146
H14 -1.259 -1.219 -2.783
H15 -1.090 -1.660 0.705
H16 0.266 1.398 0.529
H17 1.479 0.330 -0.099
H18 2.714 0.638 4.150
H19 1.045 0.046 4.384
H20 2.282 -1.045 3.741

Angles: C1–C2–C3 178°, C2–C3–O4 108°, C3–O4–C5 114°, O4–C5–N6 122°, O4–C5–C7 108°, N6–C5–C7 131°, C5–C7–C8 117°, C7–C8–O9 127°, C7–C8–O10 110°, O9–C8–O10 123°, C8–O10–C11 115°

OB(O)[C@H]1O[C@@H]1Cc1ccccc1

atom x y z
O1 3.284 -2.420 -0.187
B2 3.272 -1.444 -1.131
O3 4.422 -1.006 -1.702
C4 1.901 -0.801 -1.538
O5 0.757 -1.479 -0.935
C6 1.071 -0.162 -0.501
C7 0.058 0.899 -0.840
C8 -1.109 0.859 0.110
C9 -1.177 1.733 1.193
C10 -2.232 1.662 2.098
C11 -3.232 0.712 1.928
C12 -3.171 -0.166 0.849
C13 -2.116 -0.094 -0.052
H14 2.379 -2.641 0.056
H15 5.191 -1.466 -1.356
H16 1.713 -0.473 -2.555
H17 1.462 -0.119 0.512
H18 -0.275 0.736 -1.865
H19 0.543 1.876 -0.796
H20 -0.403 2.478 1.327
H21 -2.272 2.349 2.932
H22 -4.053 0.657 2.627
H23 -3.947 -0.905 0.711
H24 -2.064 -0.783 -0.885

Angles: O1–B2–O3 121°, O1–B2–C4 119°, O3–B2–C4 120°, B2–C4–O5 113°, B2–C4–C6 119°, O5–C4–C6 58°, C4–O5–C6 62°, C4–C6–O5 61°, C4–C6–C7 122°, O5–C6–C7 116°, C6–C7–C8 111°, C7–C8–C9 121°, C7–C8–C13 120°, C9–C8–C13 119°, C8–C9–C10 121°, C9–C10–C11 120°, C10–C11–C12 120°, C11–C12–C13 120°, C8–C13–C12 121°

C[S@](=O)[C@@H]1CC[C@H](OC(F)(F)F)C1

atom x y z
C1 2.298 -2.346 0.137
S2 1.598 -1.584 -1.329
O3 2.303 -0.290 -1.510
C4 -0.036 -1.190 -0.636
C5 -0.868 -0.482 -1.732
C6 -0.875 0.987 -1.318
C7 -0.944 0.896 0.192
O8 -0.592 2.170 0.761
C9 -1.076 2.414 1.980
F10 -2.415 2.467 2.004
F11 -0.611 3.579 2.393
F12 -0.723 1.480 2.876
C13 0.060 -0.202 0.536
H14 1.711 -3.223 0.408
H15 2.318 -1.618 0.945
H16 3.312 -2.641 -0.119
H17 -0.471 -2.151 -0.358
H18 -1.882 -0.883 -1.730
H19 -0.457 -0.633 -2.729
H20 -1.696 1.558 -1.747
H21 0.070 1.458 -1.589
H22 -1.953 0.635 0.517
H23 -0.122 -0.665 1.501
H24 1.048 0.264 0.544

Angles: C1–S2–O3 107°, C1–S2–C4 98°, O3–S2–C4 107°, S2–C4–C5 108°, S2–C4–C13 112°, C5–C4–C13 106°, C4–C5–C6 105°, C5–C6–C7 102°, C6–C7–O8 109°, C6–C7–C13 104°, O8–C7–C13 113°, C7–O8–C9 116°, O8–C9–F10 113°, O8–C9–F11 109°, O8–C9–F12 113°, F10–C9–F11 108°, F10–C9–F12 106°, F11–C9–F12 108°, C4–C13–C7 104°

C7 [C@H]: H22, O8, C13 anticlockwise seen from C6